# Conformers, calculated (gas phase, atoms numbered as in the SMILES, hydrogens last, ±0.4 kJ/mol)

## CC(C)[C@@H]1CC[C@@]2(C(F)F)CSCC[C@@H]2C1

| conformer | shape | relative energy (kJ/mol) |
| --- | --- | --- |
| 1 | C1-C2-C4-C5 -180°; C6-C7-C8-F9 -64°; C2 on C4 equatorial; C8 on C7 axial; C11 on C7 equatorial; C14 on C15 equatorial; C6 on C7 equatorial; C8 on C7 axial; C16 on C15 equatorial | 0.00 |
| 2 | C1-C2-C4-C5 68°; C6-C7-C8-F9 -65°; C2 on C4 equatorial; C8 on C7 axial; C11 on C7 equatorial; C14 on C15 equatorial; C6 on C7 equatorial; C8 on C7 axial; C16 on C15 equatorial | 0.35 |
| 3 | C1-C2-C4-C5 -178°; C6-C7-C8-F9 67°; C2 on C4 equatorial; C8 on C7 axial; C11 on C7 equatorial; C14 on C15 equatorial; C6 on C7 equatorial; C8 on C7 axial; C16 on C15 equatorial | 11.78 |
| 4 | C1-C2-C4-C5 -166°; C6-C7-C8-F9 66°; C2 on C4 equatorial; C8 on C7 axial; C11 on C7 equatorial; C14 on C15 equatorial; C6 on C7 equatorial; C8 on C7 axial; C16 on C15 equatorial | 12.54 |
| 5 | C1-C2-C4-C5 -55°; C6-C7-C8-F9 -169°; C2 on C4 equatorial; C8 on C7 axial; C11 on C7 equatorial; C14 on C15 equatorial; C6 on C7 equatorial; C8 on C7 axial; C16 on C15 equatorial | 19.28 |

## CC(C)[C@@H]1CC[C@@]2(C(F)F)CSCC[C@H]2C1

| conformer | shape | relative energy (kJ/mol) |
| --- | --- | --- |
| 1 | C1-C2-C4-C5 56°; C6-C7-C8-F9 51° | 0.00 |
| 2 | C1-C2-C4-C5 78°; C6-C7-C8-F9 55°; C2 on C4 axial; C8 on C7 equatorial; C11 on C7 axial; C14 on C15 equatorial; C6 on C7 equatorial; C8 on C7 axial; C16 on C15 axial | 0.45 |
| 3 | C1-C2-C4-C5 179°; C6-C7-C8-F9 -179°; C2 on C4 axial; C8 on C7 equatorial; C11 on C7 axial; C14 on C15 equatorial; C6 on C7 equatorial; C8 on C7 axial; C16 on C15 axial | 2.91 |
| 4 | C1-C2-C4-C5 -57°; C6-C7-C8-F9 176° | 5.71 |
| 5 | C1-C2-C4-C5 179°; C6-C7-C8-F9 -178° | 7.93 |